# Computed bond lengths and angles (gas phase, atoms numbered as in the SMILES, hydrogens last)

## C=CON=O

| bond | length (Å) |
| --- | --- |
| C1=C2 | 1.326 |
| C2-O3 | 1.375 |
| O3-N4 | 1.452 |
| N4=O5 | 1.163 |
| C1-H6 | 1.079 |
| C1-H7 | 1.077 |
| C2-H8 | 1.081 |

| angle | value (degrees) |
| --- | --- |
| C1-C2-O3 | 120.7 |
| C2-O3-N4 | 109.5 |
| O3-N4-O5 | 110.4 |

## C=COP(=O)(OC)OC

| bond | length (Å) |
| --- | --- |
| C1=C2 | 1.324 |
| C2-O3 | 1.384 |
| O3-P4 | 1.584 |
| P4=O5 | 1.458 |
| P4-O6 | 1.569 |
| O6-C7 | 1.436 |
| P4-O8 | 1.565 |
| O8-C9 | 1.436 |
| C1-H10 | 1.077 |
| C1-H11 | 1.079 |
| C2-H12 | 1.081 |
| C7-H13 | 1.087 |
| C7-H14 | 1.084 |
| C7-H15 | 1.088 |
| C9-H16 | 1.088 |
| C9-H17 | 1.084 |
| C9-H18 | 1.087 |

| angle | value (degrees) |
| --- | --- |
| C1-C2-O3 | 120.2 |
| C2-O3-P4 | 120.1 |
| O3-P4-O5 | 114.9 |
| O3-P4-O6 | 102.6 |
| O3-P4-O8 | 102.1 |
| O5-P4-O6 | 116.0 |
| O5-P4-O8 | 116.7 |
| O6-P4-O8 | 102.5 |
| P4-O6-C7 | 117.9 |
| P4-O8-C9 | 118.3 |

## C=CP(C)(C)=O

| bond | length (Å) |
| --- | --- |
| C1=C2 | 1.334 |
| C2-P3 | 1.794 |
| P3-C4 | 1.801 |
| P3-C5 | 1.801 |
| P3=O6 | 1.475 |
| C1-H7 | 1.081 |
| C1-H8 | 1.082 |
| C2-H9 | 1.085 |
| C4-H10 | 1.090 |
| C4-H11 | 1.088 |
| C4-H12 | 1.089 |
| C5-H13 | 1.089 |
| C5-H14 | 1.090 |
| C5-H15 | 1.088 |

| angle | value (degrees) |
| --- | --- |
| C1-C2-P3 | 119.3 |
| C2-P3-C4 | 104.6 |
| C2-P3-C5 | 104.6 |
| C2-P3-O6 | 113.3 |
| C4-P3-C5 | 104.6 |
| C4-P3-O6 | 114.3 |
| C5-P3-O6 | 114.3 |